Calculated isomers of C11H18N4O2S2 (isolated molecules, 298.15 K, ±0.3 kcal/mol):

{"isomer": "O=S(=O)(N[C@H]1CC[C@H](S)C1)[C@@H]1CCCc2n[nH]nc21", "relative_enthalpy_kcal_per_mol": 0.9}
{"isomer": "O=S(=O)(N[C@H]1CC[C@@H](S)C1)[C@@H]1CCCc2n[nH]nc21", "relative_enthalpy_kcal_per_mol": 0.0}
{"isomer": "O=S(=O)(N[C@H]1CC[C@@H](S)C1)[C@H]1CCCc2n[nH]nc21", "relative_enthalpy_kcal_per_mol": 0.7}
{"isomer": "O=S(=O)(N[C@H]1CC[C@H](S)C1)[C@H]1CCCc2n[nH]nc21", "relative_enthalpy_kcal_per_mol": 0.7}